# Conformers (computed, gas phase, atoms numbered as in the SMILES, hydrogens last, from a machine-learned potential, ±0.4 kJ/mol)

## CC(=O)Nc1cccc2nccc(S(C)(=O)=O)c12

conformer  shape                                                                                      energy above the lowest (kJ/mol)
1          C1-C2-N4-C5 178°; C2-N4-C5-C6 -36°; C12-C13-S14-C15 115°; hydrogen bond N4-H···O17 1.83 Å  0.0
2          C1-C2-N4-C5 -4°; C2-N4-C5-C6 63°; C12-C13-S14-C15 -106°; hydrogen bond N4-H···O17 1.94 Å   13.6
3          C1-C2-N4-C5 171°; C2-N4-C5-C6 49°; C12-C13-S14-C15 0°; hydrogen bond N4-H···O16 1.93 Å     14.2

## CSc1csc(CN)n1

conformer  shape                                                   energy above the lowest (kJ/mol)
1          C1-S2-C3-C4 -1°; S5-C6-C7-N8 -158°; C6-C7-N8-H16 62°    0.0
2          C1-S2-C3-C4 -147°; S5-C6-C7-N8 -172°; C6-C7-N8-H16 61°  1.5
3          C1-S2-C3-C4 140°; S5-C6-C7-N8 87°; C6-C7-N8-H16 61°     4.8
4          C1-S2-C3-C4 -145°; S5-C6-C7-N8 115°; C6-C7-N8-H16 57°   4.8
5          C1-S2-C3-C4 -140°; S5-C6-C7-N8 134°; C6-C7-N8-H16 52°   4.8

## C=CC/C=C/C(=O)OCS

conformer  shape                                                                                        energy above the lowest (kJ/mol)
1          C1-C2-C3-C4 116°; C2-C3-C4-C5 -11°; C4-C5-C6-O7 -3°; C5-C6-O8-C9 179°; C6-O8-C9-S10 -78°     0.0
2          C1-C2-C3-C4 116°; C2-C3-C4-C5 116°; C4-C5-C6-O7 -1°; C5-C6-O8-C9 180°; C6-O8-C9-S10 -78°     0.8
3          C1-C2-C3-C4 11°; C2-C3-C4-C5 -118°; C4-C5-C6-O7 -2°; C5-C6-O8-C9 179°; C6-O8-C9-S10 -78°     0.9
4          C1-C2-C3-C4 121°; C2-C3-C4-C5 -122°; C4-C5-C6-O7 1°; C5-C6-O8-C9 -179°; C6-O8-C9-S10 78°     1.7
5          C1-C2-C3-C4 -119°; C2-C3-C4-C5 123°; C4-C5-C6-O7 -176°; C5-C6-O8-C9 -178°; C6-O8-C9-S10 78°  3.8

## C[S@@](=O)c1ccnc(C2CC2)n1

conformer  shape                                 energy above the lowest (kJ/mol)
1          C1-S2-C4-C5 -117°; N7-C8-C9-C10 -34°  0.0
2          C1-S2-C4-C5 -119°; N7-C8-C9-C10 146°  0.7

## O=C[C@@H](/C=C/[C@H]1CO1)B(O)O

conformer  shape                                                                                                                         energy above the lowest (kJ/mol)
1          O1-C2-C3-C4 -172°; C2-C3-C4-C5 -116°; C4-C5-C6-C7 151°; C2-C3-B9-O10 30°; C3-B9-O10-H19 -4°; hydrogen bond O10-H···O1 1.94 Å  0.0
2          O1-C2-C3-C4 -174°; C2-C3-C4-C5 -108°; C4-C5-C6-C7 154°; C2-C3-B9-O10 32°; C3-B9-O10-H19 -5°; hydrogen bond O10-H···O1 1.95 Å  0.0
3          O1-C2-C3-C4 142°; C2-C3-C4-C5 -129°; C4-C5-C6-C7 152°; C2-C3-B9-O10 -51°; C3-B9-O10-H19 -179°                                 24.9
4          O1-C2-C3-C4 139°; C2-C3-C4-C5 65°; C4-C5-C6-C7 154°; C2-C3-B9-O10 144°; C3-B9-O10-H19 177°                                    25.6

## O=C[C@@H](/C=C\[C@@H]1CO1)B(O)O

conformer  shape                                                                                                                                                        energy above the lowest (kJ/mol)
1          O1-C2-C3-C4 -8°; C2-C3-C4-C5 -152°; C4-C5-C6-C7 51°; C2-C3-B9-O10 -20°; C3-B9-O10-H19 -178°; hydrogen bond O11-H···O8 1.86 Å                                 0.0
2          O1-C2-C3-C4 -49°; C2-C3-C4-C5 -155°; C4-C5-C6-C7 57°; C2-C3-B9-O10 -33°; C3-B9-O10-H19 1°; hydrogen bond O10-H···O1 2.13 Å; hydrogen bond O11-H···O8 1.94 Å  3.5
3          O1-C2-C3-C4 -167°; C2-C3-C4-C5 56°; C4-C5-C6-C7 -145°; C2-C3-B9-O10 -158°; C3-B9-O10-H19 -178°; hydrogen bond O11-H···O1 1.91 Å                              4.8